## Enthalpies of isomers of C7H11NO2, calculated (isolated molecules, 298.15 K, machine-learned potential, ±0.2 kcal/mol)

| isomer | enthalpy above the lowest of these (kcal/mol) |
| --- | --- |
| COO[C@H]1CCC[C@@H]1C#N | 0.0 |
| COO[C@H]1CCC[C@H]1C#N | 1.2 |